**Computed reaction enthalpies from bond strengths (gas phase, 298.15 K, bond dissociation enthalpies in kJ/mol, from a machine-learned potential, ±2 kJ/mol)**

NC(=O)COC(=O)CC(N)=O + O (water) → NC(=O)CC(=O)OCO + NC=O (formamide): ΔH 49.4 kJ/mol
  broken: C-C in NC(=O)COC(=O)CC(N)=O 366.1, O-H in O (water) 496.4
  formed: C-O in NC(=O)CC(=O)OCO 420.5, C-H in NC=O (formamide) 392.6

NC(=O)COC(=O)CCc1ccccc1 + N (ammonia) → NCOC(=O)CCc1ccccc1 + NC=O (formamide): ΔH 36.8 kJ/mol
  broken: C-C in NC(=O)COC(=O)CCc1ccccc1 367.8, N-H in N (ammonia) 448.6
  formed: C-N in NCOC(=O)CCc1ccccc1 387.0, C-H in NC=O (formamide) 392.6